Reaction energies (calculated, isolated molecules, 298.15 K, machine-learned potential, ±3 kJ/mol)

reaction: reaction enthalpy (kJ/mol)
CC(=O)N1CCC(C(N)=O)C1 + ClCl (chlorine) ⇌ NC(=O)C1CCN(C(=O)CCl)C1 + Cl (hydrogen chloride): -102.5
CC(=O)N1CCC(C(N)=O)C1 + C (methane) ⇌ CC(=O)N1CCC(C)C1 + NC=O (formamide): 33.3
CC(=O)N1CCC(C2CC2)C1 + [H][H] (hydrogen) ⇌ CCCC1CCN(C(C)=O)C1: -150.4
CC(=O)N1CCC(C2CC2)C1 + ClCl (chlorine) ⇌ CC(=O)N1CC(Cl)C(C2CC2)C1 + Cl (hydrogen chloride): -127.2
CC(=O)N1CCC(CN)C1 + ClCl (chlorine) ⇌ CC(=O)N1CCC(C(N)Cl)C1 + Cl (hydrogen chloride): -150.1
CC(=O)N1CCC(CN)C1 + ClCl (chlorine) ⇌ CC(=O)N1CC(CN)CC1Cl + Cl (hydrogen chloride): -139.6